# Conformers (computed, gas phase, atoms numbered as in the SMILES, hydrogens last, ±0.1 kcal/mol)

## C=C/N=C\C=C\Oc1ccccc1

conformer: shape, relative energy (kcal/mol)
1: C1-C2-N3-C4 -177°; N3-C4-C5-C6 -179°; C5-C6-O7-C8 0°; C6-O7-C8-C9 93°, 0.00
2: C1-C2-N3-C4 -178°; N3-C4-C5-C6 -179°; C5-C6-O7-C8 3°; C6-O7-C8-C9 -100°, 0.03
3: C1-C2-N3-C4 180°; N3-C4-C5-C6 -180°; C5-C6-O7-C8 -162°; C6-O7-C8-C9 35°, 0.09

## O[C@H]1C[N@]1Oc1ccccc1

1: H12-O1-C2-C3 -145°; C3-N4-O5-C6 99°; N4-O5-C6-C7 1°, 0.00
2: H12-O1-C2-C3 -151°; C3-N4-O5-C6 -162°; N4-O5-C6-C7 -2°, 0.05

## CC(=O)C[C@H](O)CCc1ccccc1

1: C1-C2-C4-C5 -169°; C2-C4-C5-O6 -62°; C4-C5-O6-H21 61°; C4-C5-C7-C8 -180°; C5-C7-C8-C9 62°; hydrogen bond O6-H···O3 2.05 Å, 0.00
2: C1-C2-C4-C5 161°; C2-C4-C5-O6 64°; C4-C5-O6-H21 -58°; C4-C5-C7-C8 -58°; C5-C7-C8-C9 82°; hydrogen bond O6-H···O3 2.07 Å, 0.71
3: C1-C2-C4-C5 -168°; C2-C4-C5-O6 -63°; C4-C5-O6-H21 60°; C4-C5-C7-C8 -84°; C5-C7-C8-C9 64°; hydrogen bond O6-H···O3 2.05 Å, 1.35
4: C1-C2-C4-C5 -172°; C2-C4-C5-O6 -61°; C4-C5-O6-H21 63°; C4-C5-C7-C8 -60°; C5-C7-C8-C9 -54°; hydrogen bond O6-H···O3 2.07 Å, 1.50
5: C1-C2-C4-C5 -170°; C2-C4-C5-O6 -61°; C4-C5-O6-H21 62°; C4-C5-C7-C8 -60°; C5-C7-C8-C9 -54°; hydrogen bond O6-H···O3 2.05 Å, 1.50

## CP(C)c1cnnc(S(=O)(=O)c2cn(CNCO)nn2)c1

1: C1-P2-C4-C5 -128°; N7-C8-S9-O10 -61°; C8-S9-C12-C13 -104°; C13-N14-C15-N16 93°; N14-C15-N16-C17 -61°, 0.00
2: C1-P2-C4-C5 -131°; N7-C8-S9-O10 -169°; C8-S9-C12-C13 103°; C13-N14-C15-N16 80°; N14-C15-N16-C17 62°, 0.42
3: C1-P2-C4-C5 -127°; N7-C8-S9-O10 171°; C8-S9-C12-C13 -105°; C13-N14-C15-N16 -103°; N14-C15-N16-C17 62°, 0.82
4: C1-P2-C4-C5 65°; N7-C8-S9-O10 168°; C8-S9-C12-C13 -102°; C13-N14-C15-N16 76°; N14-C15-N16-C17 68°, 1.33
5: C1-P2-C4-C5 -67°; N7-C8-S9-O10 -59°; C8-S9-C12-C13 -104°; C13-N14-C15-N16 -56°; N14-C15-N16-C17 164°, 1.98

## NC[C@H](CS)CC(=O)O

1: H10-N1-C2-C3 -79°; N1-C2-C3-C4 66°; C2-C3-C4-S5 168°; C3-C4-S5-H17 72°; C2-C3-C6-C7 91°; hydrogen bond O9-H···N1 1.76 Å, 0.00
2: H10-N1-C2-C3 166°; N1-C2-C3-C4 -62°; C2-C3-C4-S5 -67°; C3-C4-S5-H17 -78°; C2-C3-C6-C7 179°, 0.22
3: H10-N1-C2-C3 174°; N1-C2-C3-C4 -55°; C2-C3-C4-S5 -60°; C3-C4-S5-H17 78°; C2-C3-C6-C7 -70°, 0.25
4: H10-N1-C2-C3 162°; N1-C2-C3-C4 57°; C2-C3-C4-S5 52°; C3-C4-S5-H17 57°; C2-C3-C6-C7 88°; hydrogen bond O9-H···N1 1.73 Å, 0.29
5: H10-N1-C2-C3 160°; N1-C2-C3-C4 177°; C2-C3-C4-S5 175°; C3-C4-S5-H17 80°; C2-C3-C6-C7 58°, 0.36

## N#Cc1ccc(/C=C\C=C\c2cccs2)cc1

1: C5-C6-C7-C8 40°; C7-C8-C9-C10 -177°; C9-C10-C11-C12 179°, 0.00
2: C5-C6-C7-C8 -143°; C7-C8-C9-C10 -177°; C9-C10-C11-C12 -3°, 1.14
3: C5-C6-C7-C8 -41°; C7-C8-C9-C10 -38°; C9-C10-C11-C12 180°, 3.97
4: C5-C6-C7-C8 144°; C7-C8-C9-C10 -39°; C9-C10-C11-C12 -8°, 5.20